**Calculated electron affinities of radicals (isolated molecules, 298.15 K, from a machine-learned potential, ±0.5 kcal/mol)**

radical,anion,electron affinity (kcal/mol)
[O]N=CNc1cocn1,[O-]N=CNc1cocn1,46.4
ON=C[N]c1cocn1,ON=C[N-]c1cocn1,49.1